Computed enthalpies of homolysis (isolated molecules, 298.15 K, from a machine-learned potential, ±0.02 eV)

COc1coc(SC)n1

| bond | radicals formed | enthalpy of homolysis (eV) |
| --- | --- | --- |
| C-O | [CH3] (methyl radical) + CSc1nc([O])co1 | 2.458 |
| C-O | C[O] (methoxy radical) + CSc1n[c]co1 | 4.646 |
| C-S | COc1co[c]n1 + C[S] | 4.072 |
| C-S | COc1coc([S])n1 + [CH3] (methyl radical) | 2.753 |
| C-H | [CH2]Oc1coc(SC)n1 + [H] (hydrogen atom) | 4.259 |
| C-H | COc1[c]oc(SC)n1 + [H] (hydrogen atom) | 5.127 |
| C-H | [CH2]Sc1nc(OC)co1 + [H] (hydrogen atom) | 4.163 |

COc1coc([N+](=O)[O-])n1

| bond | radicals formed | enthalpy of homolysis (eV) |
| --- | --- | --- |
| C-O | [CH3] (methyl radical) + [O]c1coc([N+](=O)[O-])n1 | 2.794 |
| C-O | C[O] (methoxy radical) + O=[N+]([O-])c1n[c]co1 | 4.736 |
| C-H | [CH2]Oc1coc([N+](=O)[O-])n1 + [H] (hydrogen atom) | 4.302 |
| C-H | COc1[c]oc([N+](=O)[O-])n1 + [H] (hydrogen atom) | 5.363 |
| C-N | COc1co[c]n1 + O=[N+][O-] | 3.005 |

COc1cocn1

| bond | radicals formed | enthalpy of homolysis (eV) |
| --- | --- | --- |
| C-O | [CH3] (methyl radical) + [O]c1cocn1 | 2.612 |
| C-O | C[O] (methoxy radical) + [c]1cocn1 | 4.650 |
| C-H | [CH2]Oc1cocn1 + [H] (hydrogen atom) | 4.260 |
| C-H | COc1[c]ocn1 + [H] (hydrogen atom) | 5.314 |
| C-H | COc1co[c]n1 + [H] (hydrogen atom) | 5.155 |

COc1nc(-c2ccccc2)co1

| bond | radicals formed | enthalpy of homolysis (eV) |
| --- | --- | --- |
| C-O | [CH3] (methyl radical) + [O]c1nc(-c2ccccc2)co1 | 2.371 |
| C-O | C[O] (methoxy radical) + [c]1nc(-c2ccccc2)co1 | 4.907 |
| C-C | COc1n[c]co1 + [c]1ccccc1 (phenyl radical) | 5.471 |
| C-H | [CH2]Oc1nc(-c2ccccc2)co1 + [H] (hydrogen atom) | 4.337 |
| C-H | COc1nc(-c2[c]cccc2)co1 + [H] (hydrogen atom) | 4.871 |
| C-H | COc1nc(-c2c[c]ccc2)co1 + [H] (hydrogen atom) | 4.882 |
| C-H | COc1nc(-c2cc[c]cc2)co1 + [H] (hydrogen atom) | 4.898 |
| C-H | COc1nc(-c2ccccc2)[c]o1 + [H] (hydrogen atom) | 5.266 |

COc1nc(C#N)co1

| bond | radicals formed | enthalpy of homolysis (eV) |
| --- | --- | --- |
| C-O | [CH3] (methyl radical) + N#Cc1coc([O])n1 | 2.650 |
| C-O | C[O] (methoxy radical) + N#Cc1co[c]n1 | 4.986 |
| C-C | COc1n[c]co1 + [C]#N | 5.975 |
| C-H | [CH2]Oc1nc(C#N)co1 + [H] (hydrogen atom) | 4.370 |
| C-H | COc1nc(C#N)[c]o1 + [H] (hydrogen atom) | 5.340 |

COc1nc(C(C)=O)co1

| bond | radicals formed | enthalpy of homolysis (eV) |
| --- | --- | --- |
| C-O | [CH3] (methyl radical) + CC(=O)c1coc([O])n1 | 2.501 |
| C-O | C[O] (methoxy radical) + CC(=O)c1co[c]n1 | 4.918 |
| C-C | COc1n[c]co1 + C[C]=O (acetyl radical) | 4.565 |
| C-C | COc1nc([C]=O)co1 + [CH3] (methyl radical) | 3.787 |
| C-H | [CH2]Oc1nc(C(C)=O)co1 + [H] (hydrogen atom) | 4.347 |
| C-H | [CH2]C(=O)c1coc(OC)n1 + [H] (hydrogen atom) | 4.152 |
| C-H | COc1nc(C(C)=O)[c]o1 + [H] (hydrogen atom) | 5.327 |

COc1nc(C(C)C)co1

| bond | radicals formed | enthalpy of homolysis (eV) |
| --- | --- | --- |
| C-O | [CH3] (methyl radical) + CC(C)c1coc([O])n1 | 2.383 |
| C-O | C[O] (methoxy radical) + CC(C)c1co[c]n1 | 4.879 |
| C-C | COc1n[c]co1 + C[CH]C (isopropyl radical) | 4.760 |
| C-C | C[CH]c1coc(OC)n1 + [CH3] (methyl radical) | 3.341 |
| C-H | [CH2]Oc1nc(C(C)C)co1 + [H] (hydrogen atom) | 4.334 |
| C-H | COc1nc([C](C)C)co1 + [H] (hydrogen atom) | 3.711 |
| C-H | [CH2]C(C)c1coc(OC)n1 + [H] (hydrogen atom) | 4.451 |
| C-H | COc1nc(C(C)C)[c]o1 + [H] (hydrogen atom) | 5.277 |

COc1nc(C(N)=O)co1

| bond | radicals formed | enthalpy of homolysis (eV) |
| --- | --- | --- |
| C-O | [CH3] (methyl radical) + NC(=O)c1coc([O])n1 | 2.474 |
| C-O | C[O] (methoxy radical) + NC(=O)c1co[c]n1 | 4.915 |
| C-C | COc1n[c]co1 + N[C]=O | 4.779 |
| C-N | COc1nc([C]=O)co1 + [NH2] (amino radical) | 4.449 |
| C-H | [CH2]Oc1nc(C(N)=O)co1 + [H] (hydrogen atom) | 4.349 |
| N-H | COc1nc(C([NH])=O)co1 + [H] (hydrogen atom) | 4.989 |
| C-H | COc1nc(C(N)=O)[c]o1 + [H] (hydrogen atom) | 5.354 |